Isomers of C9H11NO2, computed (isolated molecules, 298.15 K, machine-learned potential, ±2 kJ/mol)

isomer,ΔH relative to the lowest isomer listed (kJ/mol)
C#CC/C=N/C(=O)CCC(C)=O,245
C#CCC(=O)/C=C/CNC(C)=O,238
N#CCC(=O)C(=O)CC1CCC1,188
C=CCCC(=O)C(=O)CCC#N,155
C=C(C)CC(=O)C(=O)CCC#N,145
N#CCCC(=O)/C=C(\O)C1CC1,140
NCC(=O)COc1ccccc1,110
COc1ccc(CC(=N)O)cc1,72
CNC(=O)COc1ccccc1,50
CC(=O)NCOc1ccccc1,31
O=C(CO)NCc1ccccc1,21
O=C(Cc1ccccc1)NCO,0